Reaction enthalpies from bond strengths, calculated (gas phase, 298.15 K, bond dissociation enthalpies in kJ/mol, ±3 kJ/mol)

CCC1CCC(C#N)C(C=O)C1 + ammonia (N) -> CCC1CCC(C#N)C(N)C1 + formaldehyde (C=O); broken C-C in CCC1CCC(C#N)C(C=O)C1 348.0, N-H in ammonia (N) 448.6; formed C-N in CCC1CCC(C#N)C(N)C1 368.8, C-H in formaldehyde (C=O) 368.5; ΔH 796.6 - 737.3 = 59.3 kJ/mol

CCC1CCC(C(=O)O)CC1CO + chlorine (ClCl) -> CC(Cl)C1CCC(C(=O)O)CC1CO + hydrogen chloride (Cl); broken C-H in CCC1CCC(C(=O)O)CC1CO 410.5, Cl-Cl in chlorine (ClCl) 242.0; formed C-Cl in CC(Cl)C1CCC(C(=O)O)CC1CO 350.2, H-Cl in hydrogen chloride (Cl) 431.1; ΔH 652.5 - 781.3 = -128.8 kJ/mol

CCC1CCC(C(=O)OC)CC1[N+](=O)[O-] + ammonia (N) -> ethylamine (CCN) + COC(=O)C1CCCC([N+](=O)[O-])C1; broken C-C in CCC1CCC(C(=O)OC)CC1[N+](=O)[O-] 372.8, N-H in ammonia (N) 448.6; formed C-N in ethylamine (CCN) 356.1, C-H in COC(=O)C1CCCC([N+](=O)[O-])C1 419.2; ΔH 821.4 - 775.3 = 46.1 kJ/mol